**Calculated reaction energies (gas phase, 298.15 K, machine-learned potential, ±3 kJ/mol)**

reaction,type,heat of reaction (kJ/mol)
CC(=O)C=CC(=O)O + O = CC(O)(O)C=CC(=O)O,hydration of the carbonyl group,-21.3
CC(=O)C=CC(C)=O + CO = COC(C)(O)C=CC(C)=O,addition of methanol to the carbonyl group,-32.9
CC(=O)C=CC(F)(F)F + Br = CC(=O)C(Br)CC(F)(F)F,addition of hydrogen bromide to the C=C bond,-71.6